Relaxed molecules, calculated positions (Å). Atoms in no particular order

atom  x (Å)  y (Å)  z (Å)
C1    1.06   1.12   1.65
C2    -0.17  2.93   0.49
H3    -0.37  -2.06  -2.43
C4    -0.12  0.64   -0.50
H5    -0.24  3.49   1.42
C6    -0.44  -0.85  -0.60
C7    0.24   1.10   -1.71
C8    0.41   -3.21  0.09
H9    1.09   0.07   1.94
H10   -1.69  -0.89  -2.36
H11   -0.24  0.41   -3.71
H12   0.55   2.12   -1.90
H13   1.22   -3.89  -0.14
C14   -0.17  1.43   0.78
C15   -0.64  -1.05  -2.11
H16   1.44   -2.45  1.91
C17   0.20   0.05   -2.78
H18   -2.33  1.28   0.97
H19   -1.36  -1.11  -0.06
H20   1.98   1.36   1.12
H21   1.67   -1.45  -0.36
C22   -1.44  1.09   1.57
H23   -1.01  3.21   -0.15
H24   0.75   3.24   -0.01
C25   0.67   -1.73  -0.05
H26   1.03   1.72   2.56
H27   -0.35  -2.14  1.88
H28   -1.45  0.05   1.88
H29   -1.49  1.71   2.47
H30   1.21   -0.30  -3.02
C31   0.55   -2.35  1.32
H32   -0.58  -3.56  -0.16

Bonds of each atom but hydrogen, with their lengths:
C1: H9 1.09, C14 1.54, H20 1.09, H26 1.09
C2: H5 1.09, C14 1.53, H23 1.09, H24 1.09
C4: C6 1.53, C7 1.34, C14 1.50
C6: C4 1.53, C15 1.54, H19 1.10, C25 1.52
C7: C4 1.34, H12 1.08, C17 1.50
C8: H13 1.08, C25 1.51, C31 1.51, H32 1.08
C14: C1 1.54, C2 1.53, C4 1.50, C22 1.53
C15: H3 1.09, C6 1.54, H10 1.09, C17 1.54
C17: C7 1.50, H11 1.09, C15 1.54, H30 1.10
C22: C14 1.53, H18 1.09, H28 1.09, H29 1.09
C25: C6 1.52, C8 1.51, H21 1.08, C31 1.51
C31: C8 1.51, H16 1.07, C25 1.51, H27 1.08

Double bond: C4=C7

SMILES: CC(C)(C)C1=CCC[C@H]1C1CC1

Atoms in the order of the SMILES: C1, C14, C2, C22, C4, C7, C17, C15, C6, C25, C8, C31

---

atom  x (Å)  y (Å)  z (Å)
C1    1.96   -2.28  -2.89
N2    -1.43  -1.74  -2.14
C3    -1.57  0.82   3.27
C4    -0.43  -1.36  -1.71
H5    0.95   -2.29  0.35
H6    0.13   2.04   3.76
C7    -0.40  1.42   -0.83
C8    -0.83  1.23   0.60
H9    -0.22  2.48   -1.01
N10   0.98   -1.28  0.29
H11   -1.85  0.65   4.30
H12   0.22   -0.91  0.85
H13   1.11   0.92   -2.26
H14   -2.53  0.02   0.12
C15   -0.46  1.59   2.97
C16   0.84   -0.87  -1.11
C17   0.88   0.67   -1.22
H18   1.72   0.99   -0.60
C19   -0.09  1.80   1.64
H20   0.78   2.40   1.41
H21   2.87   -2.63  -3.36
H22   1.02   -2.63  -3.28
H23   -3.18  -0.35  2.47
H24   -1.21  1.12   -1.49
C25   -2.32  0.25   2.24
C26   2.02   -1.44  -1.86
H27   2.97   -1.10  -1.46
C28   -1.95  0.46   0.92

Bonds of each atom but hydrogen, with their lengths:
C1: H21 1.08, H22 1.08, C26 1.33
N2: C4 1.15
C3: H11 1.08, C15 1.38, C25 1.40
C4: N2 1.15, C16 1.49
C7: C8 1.51, H9 1.09, C17 1.53, H24 1.09
C8: C7 1.51, C19 1.40, C28 1.40
N10: H5 1.01, H12 1.01, C16 1.47
C15: C3 1.38, H6 1.08, C19 1.40
C16: C4 1.49, N10 1.47, C17 1.54, C26 1.51
C17: C7 1.53, H13 1.09, C16 1.54, H18 1.09
C19: C8 1.40, C15 1.40, H20 1.08
C25: C3 1.40, H23 1.07, C28 1.39
C26: C1 1.33, C16 1.51, H27 1.09
C28: C8 1.40, H14 1.08, C25 1.39

Double bond: C1=C26
Triple bond: N2#C4
Aromatic bonds: C3:C15, C3:C25, C8:C19, C8:C28, C15:C19, C25:C28

SMILES: C=C[C@](N)(C#N)CCc1ccccc1

Atoms in the order of the SMILES: C1, C26, C16, N10, C4, N2, C17, C7, C8, C19, C15, C3, C25, C28

---

atom  x (Å)  y (Å)  z (Å)
C1    -0.19  -0.89  -0.53
H2    -0.73  -2.92  -0.05
O3    0.54   1.28   -2.25
H4    -1.50  -2.31  2.25
H5    -0.02  2.50   -0.60
C6    1.71   1.45   -1.45
N7    -0.57  0.75   1.19
C8    -0.15  0.41   -0.03
H9    0.14   -1.09  -1.54
C10   -1.03  -0.23  1.97
C11   0.38   1.53   -0.85
H12   2.30   0.56   -1.30
C13   -0.68  -1.90  0.30
H14   -1.36  0.07   2.96
C15   -1.11  -1.56  1.58
H16   2.26   2.37   -1.64

Bonds of each atom but hydrogen, with their lengths:
C1: C8 1.39, H9 1.08, C13 1.40
O3: C6 1.43, C11 1.43
C6: O3 1.43, C11 1.46, H12 1.08, H16 1.09
N7: C8 1.33, C10 1.33
C8: C1 1.39, N7 1.33, C11 1.49
C10: N7 1.33, H14 1.09, C15 1.39
C11: O3 1.43, H5 1.08, C6 1.46, C8 1.49
C13: C1 1.40, H2 1.08, C15 1.39
C15: H4 1.08, C10 1.39, C13 1.39

Aromatic bonds: C1:C8, C1:C13, N7:C8, N7:C10, C10:C15, C13:C15

SMILES: c1ccc([C@H]2CO2)nc1

Atoms in the order of the SMILES: C15, C13, C1, C8, C11, C6, O3, N7, C10